Geometry (computed, gas phase, Å, at the energy minimum):

22
C7H12ClNO
N 1.08 1.12 -1.14
H 2.73 -0.22 -1.17
C 1.50 -0.55 0.57
C -1.18 -0.89 0.84
H 2.88 1.07 0.03
C -0.11 0.86 -0.35
H 1.28 2.11 -1.21
H -2.95 -0.74 -0.45
H -1.44 -1.94 0.90
C 2.18 0.39 -0.46
Cl -3.28 0.87 1.19
O 2.21 -1.78 0.58
H -0.14 1.46 0.57
H -1.10 -0.50 1.86
H -1.99 1.81 -1.02
C 0.08 -0.59 0.05
H 0.10 -1.18 -0.87
H 1.87 -2.32 1.29
H -1.48 0.37 -1.92
C -1.51 0.84 -0.94
C -2.26 -0.08 0.06
H 1.52 -0.10 1.57
SMILES: O[C@H]1CN[C@H]2C[C@H](Cl)C[C@H]12

22
C7H12ClNO
H -1.78 -1.54 -1.77
C 1.66 0.44 0.29
N -1.86 -0.29 -0.06
O 0.56 -1.09 -2.63
C -0.25 0.32 1.90
H -0.70 1.48 0.15
H -2.72 0.23 0.07
H -0.41 -0.69 2.26
Cl 2.21 -0.47 2.85
H 0.08 0.78 -2.12
H 0.47 -1.98 -2.30
H -2.19 0.13 -2.15
C 1.26 0.62 1.78
C 0.44 -0.26 -0.28
H 2.59 -0.11 0.18
C -1.58 -0.51 -1.50
H 1.51 1.62 2.14
C -0.06 -0.22 -1.71
H 0.44 -1.31 0.05
C -0.70 0.42 0.45
H 1.78 1.42 -0.17
H -0.75 1.01 2.58
SMILES: O[C@H]1CN[C@H]2C[C@@H](Cl)C[C@H]12

22
C7H12ClNO
C 1.54 0.90 0.55
H -1.56 1.02 -2.04
H 1.34 1.64 -1.38
C 0.10 -0.95 0.18
N 1.37 0.76 -0.89
C -2.11 -0.15 -0.26
H 2.53 1.27 0.80
C 0.14 -0.03 -1.08
H -1.04 1.69 -0.48
C -1.18 0.76 -1.05
H 2.72 -1.04 -0.25
O 2.47 -1.32 0.64
H 0.22 -0.60 -2.00
Cl -3.58 0.68 0.30
C 1.34 -0.55 0.99
H -1.11 0.16 1.60
H -1.66 -1.51 1.39
H 0.18 -2.01 -0.09
H 1.19 -0.66 2.06
H 0.79 1.55 1.03
C -1.23 -0.65 0.87
H -2.45 -0.97 -0.88
SMILES: O[C@H]1CN[C@@H]2C[C@H](Cl)C[C@H]12